## Tautomeric equilibria, calculated (gas phase, 298.15 K, ±0.4 kcal/mol)

tautomer A: tautomer B; ΔH (A to B) (kcal/mol); ΔG (A to B) (kcal/mol); B at equilibrium (%)
OC=C1CCCCC1Cl: O=CC1CCCCC1Cl; -6.8; -6.7; >99